Length of the C-C bond by substituent, calculated (gas phase)

substituent: molecule, length of the C-C bond (Å)
hydroxy: O=C(CO)OCC1CC1, 1.509
bromo: O=C(CBr)OCC1CC1, 1.505
tert-butyl: CC(C)(C)CC(=O)OCC1CC1, 1.503
methylsulfonyloxy: CS(=O)(=O)OCC(=O)OCC1CC1, 1.513
H: CC(=O)OCC1CC1, 1.500
trifluoromethyl: O=C(CC(F)(F)F)OCC1CC1, 1.513
fluoro: O=C(CF)OCC1CC1, 1.512
methylthio: CSCC(=O)OCC1CC1, 1.503
methoxycarbonyl: COC(=O)CC(=O)OCC1CC1, 1.509
phosphonooxy: O=C(COP(=O)(O)O)OCC1CC1, 1.513
methylsulfonyl: CS(=O)(=O)CC(=O)OCC1CC1, 1.507
benzyl: O=C(CCc1ccccc1)OCC1CC1, 1.507
ethyl: CCCC(=O)OCC1CC1, 1.507
chloro: O=C(CCl)OCC1CC1, 1.514
acetamido: CC(=O)NCC(=O)OCC1CC1, 1.506
amino: NCC(=O)OCC1CC1, 1.516
cyano: N#CCC(=O)OCC1CC1, 1.520
phosphono: O=C(CP(=O)(O)O)OCC1CC1, 1.505
phenyl: O=C(Cc1ccccc1)OCC1CC1, 1.510
hydroxymethyl: O=C(CCO)OCC1CC1, 1.504
carbamoyl: NC(=O)CC(=O)OCC1CC1, 1.507
diazomethyl: [N-]=[N+]=CCC(=O)OCC1CC1, 1.516
formyl: O=CCC(=O)OCC1CC1, 1.507
vinyl: C=CCC(=O)OCC1CC1, 1.509
aminomethyl: NCCC(=O)OCC1CC1, 1.505
ethynyl: C#CCC(=O)OCC1CC1, 1.516
dimethylamino: CN(C)CC(=O)OCC1CC1, 1.522
mercapto: O=C(CS)OCC1CC1, 1.504
nitro: O=C(C[N+](=O)[O-])OCC1CC1, 1.515
methoxy: COCC(=O)OCC1CC1, 1.519
isopropyl: CC(C)CC(=O)OCC1CC1, 1.503
acetoxy: CC(=O)OCC(=O)OCC1CC1, 1.515
methyl: CCC(=O)OCC1CC1, 1.505
carboxy: O=C(O)CC(=O)OCC1CC1, 1.505
cyclopropyl: O=C(CC1CC1)OCC1CC1, 1.508
acetyl: CC(=O)CC(=O)OCC1CC1, 1.506